Conformers of C#Cc1cc(C=O)nc(C)n1, computed (gas phase, atoms numbered as in the SMILES, hydrogens last, ±0.1 kcal/mol)

{"conformer": "1", "shape": "C4-C5-C6-O7 0°", "delta_e_kcal_per_mol": 0.00}
{"conformer": "2", "shape": "C4-C5-C6-O7 180°", "delta_e_kcal_per_mol": 3.98}